## Computed electron affinities of radicals (gas phase, 298.15 K, from a machine-learned potential, ±2 kJ/mol)

radical,anion,electron affinity (kJ/mol)
C=CO[C](C=CP(C)C)S(C)=O,C=CO[C-](C=CP(C)C)S(C)=O,208.3
[CH2]S(=O)C(C=CP(C)C)OC=C,C=COC(C=CP(C)C)S([CH2-])=O,203.8
[CH2]S(=O)C=CC(CF)OC=C,C=COC(C=CS([CH2-])=O)CF,199.2
[CH2]S(=O)C=CC(OC=C)c1ccccc1,C=COC(C=CS([CH2-])=O)c1ccccc1,209.1